Bond lengths and angles, computed (gas phase, atoms numbered as in the SMILES, hydrogens last)

**O=C(CCl)c1cccc(O)c1**

bond    length (Å)
O1=C2   1.213
C2-C3   1.518
C3-Cl4  1.783
C2-C5   1.489
C5:C6   1.393
C6:C7   1.392
C7:C8   1.386
C8:C9   1.394
C9-O10  1.361
C9:C11  1.385
C11:C5  1.397

angle       value (degrees)
O1-C2-C3    118.9
O1-C2-C5    121.7
C3-C2-C5    119.3
C2-C3-Cl4   110.3
C2-C5-C6    122.5
C2-C5-C11   117.3
C6-C5-C11   120.1
C5-C6-C7    119.4
C6-C7-C8    120.7
C7-C8-C9    119.6
C8-C9-O10   117.1
C8-C9-C11   120.3
O10-C9-C11  122.7
C9-C11-C5   119.9

**C=C=COc1ccccc1**

bond    length (Å)
C1=C2   1.307
C2=C3   1.308
C3-O4   1.377
O4-C5   1.372
C5:C6   1.390
C6:C7   1.393
C7:C8   1.388
C8:C9   1.393
C9:C10  1.387
C10:C5  1.392

angle      value (degrees)
C1-C2-C3   177.4
C2-C3-O4   121.6
C3-O4-C5   116.2
O4-C5-C6   123.1
O4-C5-C10  116.2
C6-C5-C10  120.7
C5-C6-C7   119.1
C6-C7-C8   120.7
C7-C8-C9   119.4
C8-C9-C10  120.5
C9-C10-C5  119.5

**CN(C)[C@@H](Cl)CCC(=O)O**

bond    length (Å)
C1-N2   1.453
N2-C3   1.453
N2-C4   1.399
C4-Cl5  1.902
C4-C6   1.516
C6-C7   1.519
C7-C8   1.503
C8=O9   1.204
C8-O10  1.347

angle      value (degrees)
C1-N2-C3   111.9
C1-N2-C4   113.5
C3-N2-C4   116.4
N2-C4-Cl5  112.2
N2-C4-C6   114.8
Cl5-C4-C6  106.6
C4-C6-C7   113.7
C6-C7-C8   113.4
C7-C8-O9   126.1
C7-C8-O10  111.5
O9-C8-O10  122.5

**C#Cc1coc(C(=O)O)n1**

bond    length (Å)
C1#C2   1.205
C2-C3   1.418
C3:C4   1.360
C4:O5   1.357
O5:C6   1.342
C6-C7   1.487
C7=O8   1.195
C7-O9   1.337
C6:N10  1.293
N10:C3  1.391

angle      value (degrees)
C1-C2-C3   179.7
C2-C3-C4   128.6
C2-C3-N10  123.3
C4-C3-N10  108.1
C3-C4-O5   108.5
C4-O5-C6   104.2
O5-C6-C7   119.8
O5-C6-N10  115.1
C7-C6-N10  125.2
C6-C7-O8   123.7
C6-C7-O9   112.5
O8-C7-O9   123.9
C6-N10-C3  104.1

**CCO[C@@]12C[C@H](NO)[C@@H]1[C@@H]2O**

bond     length (Å)
C1-C2    1.508
C2-O3    1.423
O3-C4    1.371
C4-C5    1.523
C5-C6    1.549
C6-N7    1.459
N7-O8    1.436
C6-C9    1.521
C9-C10   1.506
C10-O11  1.393
C9-C4    1.569
C10-C4   1.476

angle      value (degrees)
C1-C2-O3   107.8
C2-O3-C4   113.9
O3-C4-C5   126.2
O3-C4-C9   129.8
O3-C4-C10  120.0
C5-C4-C9   90.8
C5-C4-C10  110.4
C9-C4-C10  59.2
C4-C5-C6   89.1
C5-C6-N7   115.3
C5-C6-C9   91.7
N7-C6-C9   113.1
C6-N7-O8   107.3
C6-C9-C10  109.8

**CCO[C@@]12C[C@H](NO)[C@@H]1[C@H]2O**

bond     length (Å)
C1-C2    1.508
C2-O3    1.426
O3-C4    1.376
C4-C5    1.519
C5-C6    1.557
C6-N7    1.452
N7-O8    1.439
C6-C9    1.519
C9-C10   1.510
C10-O11  1.394
C9-C4    1.542
C10-C4   1.485

angle      value (degrees)
C1-C2-O3   107.9
C2-O3-C4   113.9
O3-C4-C5   126.7
O3-C4-C9   131.1
O3-C4-C10  117.1
C5-C4-C9   91.7
C5-C4-C10  111.5
C9-C4-C10  59.8
C4-C5-C6   88.4
C5-C6-N7   113.1
C5-C6-C9   91.1
N7-C6-C9   115.2
C6-N7-O8   106.8
C6-C9-C10  109.6